# Bonds broken and formed, computed (gas phase, 298.15 K, bond dissociation enthalpies in kJ/mol, ±3 kJ/mol)

O=C(CC(F)(F)F)Nc1cccc(S)c1 + O -> OCC(F)(F)F + O=CNc1cccc(S)c1; broken C-C in O=C(CC(F)(F)F)Nc1cccc(S)c1 366, O-H in O 496; formed C-O in OCC(F)(F)F 398, C-H in O=CNc1cccc(S)c1 394; ΔH 862 - 792 = 70 kJ/mol

O=C(CC(F)(F)F)Nc1cccc([N+](=O)[O-])c1 + O -> O=C(O)Nc1cccc([N+](=O)[O-])c1 + CC(F)(F)F; broken C-C in O=C(CC(F)(F)F)Nc1cccc([N+](=O)[O-])c1 367, O-H in O 496; formed C-O in O=C(O)Nc1cccc([N+](=O)[O-])c1 459, C-H in CC(F)(F)F 444; ΔH 863 - 903 = -40 kJ/mol